**Calculated geometry (isolated molecules, Å, at the energy minimum)**

22
C6H14OS
H 0.5871 -1.7360 1.8056
C 0.4857 -1.0825 -0.8116
S -1.4471 0.7676 -0.0597
C 1.7568 1.6300 -0.3086
C -0.2807 -1.1184 1.5639
H -0.5333 -0.5159 2.4348
H -2.1355 -0.7957 -1.7784
H -1.1164 -1.7849 1.3528
H 1.9287 0.1828 1.2379
H 2.6373 2.1194 0.1051
O 0.9304 2.6746 -0.7856
C -2.5293 -0.4495 -0.8268
H 2.1002 0.9983 -1.1339
H -0.2221 -1.8890 -0.9987
H 1.4516 -1.5374 -0.5835
H 0.7354 1.4314 1.5630
C 1.1278 0.7744 0.7825
H -3.4747 0.0591 -1.0001
H 0.0823 2.2917 -1.0352
C 0.0370 -0.2267 0.3669
H -2.7077 -1.2942 -0.1652
H 0.5865 -0.4989 -1.7252
SMILES: CSC(C)(C)CCO

26
C7H17NS
H -1.7504 0.0063 -1.1290
C -0.2238 -2.7768 1.5641
H -0.5135 2.2675 1.8126
H -1.7414 -1.7588 -1.2950
C -1.4176 -0.9259 -0.6719
H 0.1808 -3.6790 2.0175
C -0.8930 2.0678 0.7982
C 0.7208 -0.7577 -1.9424
H 1.7337 2.6804 0.7418
H 1.8076 -0.8362 -1.8919
H 0.8383 3.4281 -0.5941
H 0.4590 0.2233 -2.3383
N 0.1324 1.5352 -0.0795
C 0.5990 0.2172 0.3524
H 1.6901 0.1899 0.3393
H 0.3513 -1.5253 -2.6210
H 1.9573 2.1034 -0.9227
H -1.7207 1.3662 0.8764
H -1.2748 -2.9403 1.3402
H 0.2919 0.0252 1.3869
H -1.8983 -1.0178 0.3022
H -1.2773 3.0005 0.3870
C 1.2237 2.4829 -0.2136
S 0.7415 -2.5053 0.0671
C 0.0995 -0.9125 -0.5584
H -0.1163 -1.9583 2.2721
SMILES: CSC(C)(C)CN(C)C

25
C7H15NOS
H -2.0504 0.2341 3.0688
H 2.0193 0.6091 -2.4478
S 1.9191 0.6275 0.4768
H -3.6492 -0.3390 2.5523
H 3.6188 -0.7771 1.2793
H -0.4971 1.9692 -0.0308
O -3.0152 -0.1696 -0.0461
H 2.2939 -1.7638 0.6567
C 1.2877 -0.1281 -2.1205
H -0.9187 1.4777 -1.6708
H -0.4050 -0.3036 1.6991
C -0.0892 1.6149 -0.9768
C -2.2918 -0.1391 0.9346
H 0.5819 2.3775 -1.3692
C -2.8042 0.2918 2.2870
C 0.6529 0.2941 -0.8039
C -0.3064 -0.8066 -0.3390
H 3.4471 -0.9994 -0.4659
H 0.2353 -1.7493 -0.2407
H -3.1656 1.3145 2.2081
H -1.0824 -0.9427 -1.0922
N -0.9801 -0.5007 0.8984
C 2.9028 -0.8823 0.4674
H 0.5139 -0.2136 -2.8855
H 1.7825 -1.0956 -2.0393
SMILES: CSC(C)(C)CNC(C)=O

19
C5H12S2
C 0.0140 0.3625 0.3606
S 0.9667 0.5148 -1.1921
H -0.5884 -1.7021 0.1485
H -0.9394 -0.2932 -2.4537
H -1.9626 0.2124 -0.5439
H 0.1316 -1.6303 -1.9539
H 2.1353 -1.5348 0.0685
C 0.0925 -0.6005 -2.3033
H 0.6145 -0.5390 -3.2555
H -1.9545 0.8036 1.1155
C -0.0343 -1.0868 0.8564
C -1.4217 0.8404 0.1630
H 0.2116 1.2355 2.3134
H 0.7181 2.3019 0.9955
H -0.5868 -1.1083 1.7981
C 0.7280 1.2728 1.3528
H -1.4351 1.8654 -0.2033
S 1.5522 -1.8744 1.2266
H 1.7583 0.9601 1.5067
SMILES: CSC(C)(C)CS

21
C6H11F3S
H -2.2576 0.2646 -0.1576
H -0.4682 -0.8726 -1.5172
H 1.2315 0.4398 -2.4600
C 1.1958 1.5028 -2.2373
H 0.0903 1.6574 1.2078
H 1.4255 0.9113 0.3407
H 1.0195 -1.4513 -0.7477
H 1.0126 2.0516 -3.1583
F 0.0432 -0.1870 2.8983
F 1.5684 -1.1600 1.7329
C -0.3345 -0.3548 0.5564
H 2.1447 1.8278 -1.8166
C -1.8402 -0.1847 0.7415
C -0.0498 -1.2991 -0.6076
C 0.3409 1.0145 0.3653
S -0.1600 1.9123 -1.1231
C 0.2439 -0.9657 1.8256
H -2.0636 0.4633 1.5876
H -0.5179 -2.2668 -0.4372
F -0.3022 -2.1565 2.1034
H -2.3222 -1.1468 0.9032
SMILES: CSCC(C)(C)C(F)(F)F

22
C6H14OS
H -0.5340 -2.4110 1.6448
C -0.3207 3.0428 -1.1882
H 0.1475 3.6834 -1.9309
C 1.4969 -0.7087 1.1641
C -0.3484 0.6714 0.1551
C 0.1518 -0.7466 0.4459
H 1.2164 -1.1893 -1.3833
H 1.8750 -1.7202 1.3198
H 1.3960 -0.2351 2.1413
H -1.3911 0.6330 -0.1637
H -0.7655 -0.6123 -2.1505
H -1.3575 2.8686 -1.4686
C 0.3217 -1.5347 -0.8570
H -1.8218 -1.5716 0.7716
H -0.2793 3.5340 -0.2181
O -0.8089 -1.4649 -1.7072
H -0.2895 1.2749 1.0632
H 0.4660 -2.5882 -0.6163
H -1.1010 -0.8393 2.2145
S 0.6007 1.4977 -1.1507
C -0.8926 -1.4325 1.3228
H 2.2383 -0.1512 0.5914
SMILES: CSCC(C)(C)CO